**Reaction energies, computed (isolated molecules, 298.15 K, from a machine-learned potential, ±0.6 kcal/mol)**

| reaction | type | ΔH (kcal/mol) |
| --- | --- | --- |
| CSC1CCNCC(Cl)O1 + hydrogen chloride (Cl) → CSC1CCNCCO1 + chlorine (ClCl) | reverse of the chlorination of a saturated carbon | 33.2 |
| CS(=O)C1CCNCCO1 + water (O) → CSC1CCNCCO1 + hydrogen peroxide (OO) | reverse of the oxidation of the sulfur atom with hydrogen peroxide | 50.6 |
| CSC1OCCNCC1Cl + hydrogen chloride (Cl) → CSC1CCNCCO1 + chlorine (ClCl) | reverse of the chlorination of a saturated carbon | 27.8 |
| CSC1CCON1C(N)=O → CSC1CCON1C#N + water (O) | reverse of the addition of water to the C≡N bond | 36.0 |
| CS(=O)C1CCON1C#N + water (O) → CSC1CCON1C#N + hydrogen peroxide (OO) | reverse of the oxidation of the sulfur atom with hydrogen peroxide | 50.3 |
| CSC1(Cl)CCON1C#N + hydrogen chloride (Cl) → CSC1CCON1C#N + chlorine (ClCl) | reverse of the chlorination of a saturated carbon | 25.9 |
| CSC1CC(Cl)ON1C#N + hydrogen chloride (Cl) → CSC1CCON1C#N + chlorine (ClCl) | reverse of the chlorination of a saturated carbon | 30.5 |
| CS(=O)C1CCOO1 + water (O) → CSC1CCOO1 + hydrogen peroxide (OO) | reverse of the oxidation of the sulfur atom with hydrogen peroxide | 50.6 |
| ClCSC1CCOO1 + hydrogen chloride (Cl) → CSC1CCOO1 + chlorine (ClCl) | reverse of the chlorination of a saturated carbon | 26.9 |
| CSC1(Cl)CCOO1 + hydrogen chloride (Cl) → CSC1CCOO1 + chlorine (ClCl) | reverse of the chlorination of a saturated carbon | 30.4 |
| CSC1CSCC1Cl + hydrogen chloride (Cl) → CSC1CCSC1 + chlorine (ClCl) | reverse of the chlorination of a saturated carbon | 30.0 |
| CSC1CSC(Cl)C1 + hydrogen chloride (Cl) → CSC1CCSC1 + chlorine (ClCl) | reverse of the chlorination of a saturated carbon | 29.8 |
| CSC1CCS(=O)C1 + water (O) → CSC1CCSC1 + hydrogen peroxide (OO) | reverse of the oxidation of the sulfur atom with hydrogen peroxide | 51.3 |
| CS(=O)C1CCSC1 + water (O) → CSC1CCSC1 + hydrogen peroxide (OO) | reverse of the oxidation of the sulfur atom with hydrogen peroxide | 52.0 |
| CC(=O)C1SCCC1S(C)=O + water (O) → CSC1CCSC1C(C)=O + hydrogen peroxide (OO) | reverse of the oxidation of the sulfur atom with hydrogen peroxide | 53.2 |
| ethane (CC) + CSC1CCSC1C=O → CSC1CCSC1C(C)=O + methane (C) | reverse of the exchange of groups with methane | -10.2 |
| CSC1CCS(=O)C1C(C)=O + water (O) → CSC1CCSC1C(C)=O + hydrogen peroxide (OO) | reverse of the oxidation of the sulfur atom with hydrogen peroxide | 50.7 |
| CSC1CCSC1C(C)(O)O → CSC1CCSC1C(C)=O + water (O) | reverse of the hydration of the carbonyl group | 6.2 |
| CSC1(Cl)CCSC1C(C)=O + hydrogen chloride (Cl) → CSC1CCSC1C(C)=O + chlorine (ClCl) | reverse of the chlorination of a saturated carbon | 28.4 |
| CSC1CCSC1C(C)=NO + water (O) → CSC1CCSC1C(C)=O + hydroxylamine (NO) | reverse of the oxime formation | 10.3 |
| CSC1CCSC1C(C)(O)C#N → CSC1CCSC1C(C)=O + hydrogen cyanide (C#N) | reverse of the addition of hydrogen cyanide to the carbonyl group | 10.9 |
| CSC1CCSC1C(C)O → CSC1CCSC1C(C)=O + hydrogen ([H][H]) | reverse of the hydrogenation of the C=O bond | 15.4 |
| CSC1c2snnc2CC1Cl + hydrogen chloride (Cl) → CSC1CCc2nnsc21 + chlorine (ClCl) | reverse of the chlorination of a saturated carbon | 29.0 |
| ClCSC1CCc2nnsc21 + hydrogen chloride (Cl) → CSC1CCc2nnsc21 + chlorine (ClCl) | reverse of the chlorination of a saturated carbon | 27.5 |
| CS(=O)C1CCc2nnsc21 + water (O) → CSC1CCc2nnsc21 + hydrogen peroxide (OO) | reverse of the oxidation of the sulfur atom with hydrogen peroxide | 52.5 |
| CSC1CNC(C(F)(F)F)Cc2nc([N+](=O)[O-])sc21 + water (O) → CSC1CNC(C(F)(F)F)Cc2ncsc21 + nitric acid (O[N+](=O)[O-]) | reverse of the nitration of the aromatic ring with nitric acid | 24.3 |
| FC(F)(F)C1Cc2ncsc2C(SCCl)CN1 + hydrogen chloride (Cl) → CSC1CNC(C(F)(F)F)Cc2ncsc21 + chlorine (ClCl) | reverse of the chlorination of a saturated carbon | 28.7 |
| CSC1(Cl)CNC(C(F)(F)F)Cc2ncsc21 + hydrogen chloride (Cl) → CSC1CNC(C(F)(F)F)Cc2ncsc21 + chlorine (ClCl) | reverse of the chlorination of a saturated carbon | 30.3 |
| CS(=O)C1CNC(C(F)(F)F)Cc2ncsc21 + water (O) → CSC1CNC(C(F)(F)F)Cc2ncsc21 + hydrogen peroxide (OO) | reverse of the oxidation of the sulfur atom with hydrogen peroxide | 52.4 |
| CSC1CNC(C(F)(F)F)Cc2nc(Cl)sc21 + hydrogen chloride (Cl) → CSC1CNC(C(F)(F)F)Cc2ncsc21 + chlorine (ClCl) | reverse of the chlorination of the aromatic ring | 27.0 |
| CSC1CNC(C)Cc2ncsc21 + fluoroform (FC(F)F) → CSC1CNC(C(F)(F)F)Cc2ncsc21 + methane (C) | reverse of the exchange of groups with methane | -6.6 |
| CSC1CNC2(Cl)CCCC12N(C)C + hydrogen chloride (Cl) → CSC1CNC2CCCC21N(C)C + chlorine (ClCl) | reverse of the chlorination of a saturated carbon | 31.9 |
| CSC1CNC2CCC(Cl)C21N(C)C + hydrogen chloride (Cl) → CSC1CNC2CCCC21N(C)C + chlorine (ClCl) | reverse of the chlorination of a saturated carbon | 30.4 |
| CN(C)C12CCCC1NCC2S(C)=O + water (O) → CSC1CNC2CCCC21N(C)C + hydrogen peroxide (OO) | reverse of the oxidation of the sulfur atom with hydrogen peroxide | 52.7 |
| CSC1COCNC1Cl + hydrogen chloride (Cl) → CSC1CNCOC1 + chlorine (ClCl) | reverse of the chlorination of a saturated carbon | 31.6 |
| ClCSC1CNCOC1 + hydrogen chloride (Cl) → CSC1CNCOC1 + chlorine (ClCl) | reverse of the chlorination of a saturated carbon | 27.3 |
| CS(=O)C1CNCOC1 + water (O) → CSC1CNCOC1 + hydrogen peroxide (OO) | reverse of the oxidation of the sulfur atom with hydrogen peroxide | 50.8 |
| CSC1(Cl)COC(C)N1 + hydrogen chloride (Cl) → CSC1COC(C)N1 + chlorine (ClCl) | reverse of the chlorination of a saturated carbon | 30.1 |
| CSC1NC(C)OC1Cl + hydrogen chloride (Cl) → CSC1COC(C)N1 + chlorine (ClCl) | reverse of the chlorination of a saturated carbon | 33.9 |
| CC1NC(S(C)=O)CO1 + water (O) → CSC1COC(C)N1 + hydrogen peroxide (OO) | reverse of the oxidation of the sulfur atom with hydrogen peroxide | 51.7 |
| CC1NC(S(C)=O)CS1 + water (O) → CSC1CSC(C)N1 + hydrogen peroxide (OO) | reverse of the oxidation of the sulfur atom with hydrogen peroxide | 51.2 |
| CSC1CS(=O)C(C)N1 + water (O) → CSC1CSC(C)N1 + hydrogen peroxide (OO) | reverse of the oxidation of the sulfur atom with hydrogen peroxide | 52.8 |
| CSC1CSC(C)(Cl)N1 + hydrogen chloride (Cl) → CSC1CSC(C)N1 + chlorine (ClCl) | reverse of the chlorination of a saturated carbon | 31.8 |
| CSC1CSC(CCl)N1 + hydrogen chloride (Cl) → CSC1CSC(C)N1 + chlorine (ClCl) | reverse of the chlorination of a saturated carbon | 26.7 |